## Conformers (calculated, gas phase, atoms numbered as in the SMILES, hydrogens last, ±0.4 kJ/mol)

### CC(=O)O[C@H]1CCC[C@H](N(C)C)O1

conformer	shape	energy above the lowest (kJ/mol)
1	C1-C2-O4-C5 178°; C2-O4-C5-C6 84°; C8-C9-N10-C11 170°; O4 on C5 axial; N10 on C9 equatorial	0.0
2	C1-C2-O4-C5 175°; C2-O4-C5-C6 158°; C8-C9-N10-C11 57°; O4 on C5 axial; N10 on C9 equatorial	10.5
3	C1-C2-O4-C5 177°; C2-O4-C5-C6 85°; C8-C9-N10-C11 55°; O4 on C5 axial; N10 on C9 equatorial	11.9
4	C1-C2-O4-C5 176°; C2-O4-C5-C6 85°; C8-C9-N10-C11 -55°; O4 on C5 axial; N10 on C9 equatorial	13.7
5	C1-C2-O4-C5 176°; C2-O4-C5-C6 82°; C8-C9-N10-C11 -69°	15.8

### CC(=O)O[C@H]1CCC[C@@H](N(C)C)O1

conformer	shape	energy above the lowest (kJ/mol)
1	C1-C2-O4-C5 175°; C2-O4-C5-C6 160°; C8-C9-N10-C11 63°; O4 on C5 equatorial; N10 on C9 equatorial	0.0
2	C1-C2-O4-C5 175°; C2-O4-C5-C6 162°; C8-C9-N10-C11 -55°; O4 on C5 equatorial; N10 on C9 equatorial	10.0
3	C1-C2-O4-C5 178°; C2-O4-C5-C6 85°; C8-C9-N10-C11 -179°; O4 on C5 equatorial; N10 on C9 equatorial	15.0
4	C1-C2-O4-C5 -176°; C2-O4-C5-C6 -63°; C8-C9-N10-C11 64°; O4 on C5 equatorial; N10 on C9 equatorial	15.4
5	C1-C2-O4-C5 178°; C2-O4-C5-C6 83°; C8-C9-N10-C11 42°; O4 on C5 axial; N10 on C9 axial	16.7